Distorted molecules: calculated positions (Å), relaxed positions (Å), forces (eV/Å, ±0.009) and work on the way back, half of force times distance (eV); atoms in the order of the SMILES, hydrogens last

**CP(C)CC(O)(O)CCO**

25
positions, relaxed positions, forces, work
C -0.965 -1.125 2.492 -0.948 -1.150 2.506 1.059 -0.867 1.482 0.030
P 0.641 -0.325 2.019 0.619 -0.338 2.017 -0.788 -0.083 -0.130 0.009
C 0.660 1.023 3.261 0.668 1.002 3.271 0.351 -0.331 0.221 0.006
C 0.071 0.675 0.543 0.065 0.668 0.568 -0.198 -0.059 1.460 0.019
C 0.197 -0.107 -0.723 0.235 -0.079 -0.748 1.713 1.744 -1.918 0.081
O 1.628 -0.384 -0.970 1.595 -0.385 -0.972 -1.900 0.538 -0.663 0.032
O -0.563 -1.248 -0.657 -0.531 -1.254 -0.636 -0.036 -0.010 1.313 0.013
C -0.197 0.807 -1.923 -0.206 0.764 -1.941 0.006 -2.806 -0.713 0.067
C 0.088 0.113 -3.279 0.111 0.131 -3.279 1.604 2.031 0.039 0.037
O -0.638 -1.061 -3.384 -0.619 -1.099 -3.381 0.016 -2.162 -1.349 0.039
H -1.789 -0.442 2.608 -1.759 -0.427 2.603 -0.213 0.393 0.060 0.000
H -1.225 -1.883 1.783 -1.215 -1.886 1.752 -0.113 -0.295 -0.593 0.009
H -0.797 -1.686 3.468 -0.807 -1.655 3.462 -0.228 0.813 -0.982 0.017
H 1.540 1.640 3.042 1.500 1.673 3.061 -0.429 0.177 0.100 0.012
H -0.287 1.582 3.277 -0.259 1.577 3.286 0.437 0.007 0.028 0.006
H 0.847 0.551 4.238 0.825 0.566 4.257 -0.209 0.265 -0.224 0.002
H 0.687 1.586 0.542 0.691 1.562 0.537 -0.126 -0.332 -0.331 0.005
H -0.975 0.964 0.717 -0.976 0.978 0.690 0.172 -0.004 -0.129 0.002
H 1.885 -0.847 -0.196 1.902 -0.862 -0.192 0.694 -0.770 1.121 0.014
H -0.627 -1.624 -1.523 -0.611 -1.619 -1.528 -0.021 -0.258 -1.033 0.002
H 0.270 1.748 -1.920 0.302 1.727 -1.895 0.911 1.075 0.242 0.006
H -1.244 0.966 -1.863 -1.279 0.940 -1.858 -1.124 0.191 0.131 0.018
H 1.197 -0.060 -3.367 1.181 -0.060 -3.350 -1.014 0.033 0.136 0.009
H -0.198 0.812 -4.090 -0.188 0.805 -4.085 0.112 -0.226 0.305 0.002
H -0.289 -1.582 -4.160 -0.297 -1.581 -4.145 -0.679 0.934 1.428 0.014

Sum of the work: 0.450 eV. Energy above the relaxed shape: 0.456 eV

**CC(=O)N/C=C/[C@@H]1C[C@@H]1OC(C)=O**

26
positions, relaxed positions, forces, work
C -2.220 -2.352 -3.372 -2.220 -2.352 -3.372 0.015 0.010 -0.047 0.000
C -1.753 -0.972 -2.983 -1.753 -0.972 -2.983 0.019 -0.074 0.058 0.000
O -2.136 0.028 -3.554 -2.136 0.028 -3.554 -0.017 0.047 -0.016 0.000
N -0.866 -0.928 -1.939 -0.866 -0.928 -1.939 -0.101 0.025 -0.012 0.000
C -0.340 0.272 -1.456 -0.340 0.272 -1.456 0.005 -0.100 -0.038 0.000
C 0.564 0.347 -0.477 0.564 0.347 -0.477 0.097 -0.105 -1.090 0.000
C 1.096 1.631 0.006 1.096 1.631 0.006 -1.340 -1.901 -3.796 0.000
C 2.546 1.717 0.456 2.546 1.717 0.456 4.216 -1.553 -3.031 0.000
C 1.524 1.522 1.309 1.453 1.802 1.455 -4.375 10.234 8.693 2.223
O 1.330 0.678 2.300 1.330 0.678 2.300 0.687 -3.893 0.949 0.000
C 0.134 0.580 2.931 0.134 0.580 2.931 -0.622 0.416 -0.063 0.000
C 0.072 -0.665 3.764 0.072 -0.665 3.764 0.097 0.103 0.032 0.000
O -0.741 1.395 2.820 -0.741 1.395 2.820 0.240 -0.211 -0.114 0.000
H -3.303 -2.386 -3.283 -3.303 -2.386 -3.283 -0.010 -0.001 0.002 0.000
H -1.966 -2.518 -4.417 -1.966 -2.518 -4.417 -0.008 -0.003 0.023 0.000
H -1.784 -3.143 -2.765 -1.784 -3.143 -2.765 0.005 -0.005 0.007 0.000
H -0.575 -1.790 -1.516 -0.575 -1.790 -1.516 0.008 -0.019 -0.002 0.000
H -0.739 1.141 -1.959 -0.739 1.141 -1.959 0.022 -0.011 0.003 0.000
H 0.938 -0.558 -0.009 0.938 -0.558 -0.009 -0.005 -0.025 0.007 0.000
H 0.682 2.509 -0.472 0.682 2.509 -0.472 -0.193 0.037 0.608 0.000
H 3.109 2.609 0.230 3.109 2.609 0.230 -0.096 0.078 0.633 0.000
H 3.105 0.793 0.437 3.105 0.793 0.437 0.514 -0.180 -1.048 0.000
H 1.217 2.737 1.939 1.217 2.737 1.939 0.809 -2.890 -1.767 0.000
H 0.008 -1.530 3.106 0.008 -1.530 3.106 0.013 0.024 -0.017 0.000
H 0.974 -0.766 4.361 0.974 -0.766 4.361 0.025 -0.017 0.015 0.000
H -0.805 -0.626 4.399 -0.805 -0.626 4.399 -0.005 0.017 0.007 0.000

Sum of the work: 2.223 eV. Energy above the relaxed shape: 2.612 eV